Acidities, calculated (isolated molecules, 298.15 K, machine-learned potential, ±0.5 kcal/mol)

COc1coc(C(N)=O)n1:

{"ion_formed": "COc1coc(C([NH-])=O)n1", "atom": "N", "deprotonation_enthalpy_kcal_per_mol": 354.1}

CSCNc1cccc(C(C)(C)C)c1:

{"ion_formed": "CSC[N-]c1cccc(C(C)(C)C)c1", "atom": "N", "deprotonation_enthalpy_kcal_per_mol": 356.3}

C#CCNS(=O)(=O)CC(F)(F)F:

{"ion_formed": "C#CC[N-]S(=O)(=O)CC(F)(F)F", "atom": "N", "deprotonation_enthalpy_kcal_per_mol": 334.3}
{"ion_formed": "C#CCNS(=O)(=O)[CH-]C(F)(F)F", "atom": "C", "deprotonation_enthalpy_kcal_per_mol": 344.7}
{"ion_formed": "[C-]#CCNS(=O)(=O)CC(F)(F)F", "atom": "C", "deprotonation_enthalpy_kcal_per_mol": 358.3}

O=C(O)CC(=O)CCCO:

{"ion_formed": "O=C(O)[CH-]C(=O)CCCO", "atom": "C", "deprotonation_enthalpy_kcal_per_mol": 330.6}
{"ion_formed": "O=C([O-])CC(=O)CCCO", "atom": "O", "deprotonation_enthalpy_kcal_per_mol": 331.2}